## Calculated reaction enthalpies from bond strengths (isolated molecules, 298.15 K, bond dissociation enthalpies in kJ/mol, ±2 kJ/mol)

CCc1ccc(N=[N+]=[N-])o1 + hydrogen chloride, Cl -> CCc1cc(Cl)c(N=[N+]=[N-])o1 + hydrogen, [H][H]
Broken: C-H in CCc1ccc(N=[N+]=[N-])o1 508, Cl-H in hydrogen chloride, Cl 431
Formed: C-Cl in CCc1cc(Cl)c(N=[N+]=[N-])o1 424, H-H in hydrogen, [H][H] 435
ΔH = 939 - 859 = 80 kJ/mol

NCN1CCC(Cc2ccccc2)CC1 + bromine, BrBr -> BrN1CCC(Cc2ccccc2)CC1 + NCBr
Broken: N-C in NCN1CCC(Cc2ccccc2)CC1 322, Br-Br in bromine, BrBr 192
Formed: N-Br in BrN1CCC(Cc2ccccc2)CC1 206, C-Br in NCBr 285
ΔH = 514 - 491 = 23 kJ/mol

Fc1c[nH]c2cc(Cl)ccc12 + chloromethane, CCl -> fluoromethane, CF + Clc1ccc2c(Cl)c[nH]c2c1
Broken: F-C in Fc1c[nH]c2cc(Cl)ccc12 533, C-Cl in chloromethane, CCl 350
Formed: F-C in fluoromethane, CF 461, C-Cl in Clc1ccc2c(Cl)c[nH]c2c1 426
ΔH = 883 - 887 = -4 kJ/mol